# Calculated bond strengths (gas phase, 298.15 K, machine-learned potential, ±0.4 kcal/mol)

## NCCN

bond	radicals formed	bond dissociation enthalpy (kcal/mol)
N-H	[NH]CCN + [H] (hydrogen atom)	99.4
C-H	N[CH]CN + [H] (hydrogen atom)	90.8
C-N	[NH2] (amino radical) + [CH2]CN	86.7
C-C	[CH2]N + [CH2]N	75.9

## NCCl

bond	radicals formed	bond dissociation enthalpy (kcal/mol)
N-H	[NH]CCl + [H] (hydrogen atom)	103.9
C-H	N[CH]Cl + [H] (hydrogen atom)	96.1
C-N	[NH2] (amino radical) + [CH2]Cl	89.0
C-Cl	[CH2]N + [Cl] (chlorine atom)	81.9

## NCF

bond	radicals formed	bond dissociation enthalpy (kcal/mol)
C-F	[CH2]N + [F] (fluorine atom)	113.6
N-H	[NH]CF + [H] (hydrogen atom)	104.0
C-H	N[CH]F + [H] (hydrogen atom)	99.6
C-N	[NH2] (amino radical) + [CH2]F	95.8

## NCOC(F)(F)F

bond	radicals formed	bond dissociation enthalpy (kcal/mol)
C-F	NCO[C](F)F + [F] (fluorine atom)	128.1
C-O	NC[O] + F[C](F)F	104.8
N-H	[NH]COC(F)(F)F + [H] (hydrogen atom)	104.3
C-H	N[CH]OC(F)(F)F + [H] (hydrogen atom)	98.7
C-O	[CH2]N + [O]C(F)(F)F	97.4
C-N	[NH2] (amino radical) + [CH2]OC(F)(F)F	92.5

## NCOc1ccccc1

bond	radicals formed	bond dissociation enthalpy (kcal/mol)
C-H	NCOc1cc[c]cc1 + [H] (hydrogen atom)	113.7
C-H	NCOc1c[c]ccc1 + [H] (hydrogen atom)	112.4
C-H	NCOc1[c]cccc1 + [H] (hydrogen atom)	111.6
N-H	[NH]COc1ccccc1 + [H] (hydrogen atom)	102.6
C-O	NC[O] + [c]1ccccc1 (phenyl radical)	101.1
C-H	N[CH]Oc1ccccc1 + [H] (hydrogen atom)	96.2
C-N	[NH2] (amino radical) + [CH2]Oc1ccccc1	89.1
C-O	[CH2]N + [O]c1ccccc1 (phenoxy radical)	65.0

## NCc1ccncc1

bond	radicals formed	bond dissociation enthalpy (kcal/mol)
C-H	NCc1[c]cncc1 + [H] (hydrogen atom)	113.0
C-H	NCc1c[c]ncc1 + [H] (hydrogen atom)	107.2
N-H	[NH]Cc1ccncc1 + [H] (hydrogen atom)	100.1
C-C	[CH2]N + [c]1ccncc1	95.0
C-H	N[CH]c1ccncc1 + [H] (hydrogen atom)	79.4
C-N	[NH2] (amino radical) + [CH2]c1ccncc1	74.1